# Computed bond dissociation enthalpies (isolated molecules, 298.15 K, some bonds left out, machine-learned potential, ±0.5 kcal/mol)

## C=CC=CC=CC#CC

bond	radicals formed	bond dissociation enthalpy (kcal/mol)
C-C	vinyl radical, [CH]=C + [CH]=CC=CC#CC	117.7
C-C	[CH]=CC=C + [CH]=CC#CC	121.3
C-C	[CH]=CC=CC=C + [C]#CC	139.8
C-C	[C]#CC=CC=CC=C + methyl radical, [CH3]	118.9
C-H	[CH]=CC=CC=CC#CC + hydrogen atom, [H]	111.9
C-H	C=[C]C=CC=CC#CC + hydrogen atom, [H]	94.1
C-H	C=C[C]=CC=CC#CC + hydrogen atom, [H]	103.8
C-H	C=CC=[C]C=CC#CC + hydrogen atom, [H]	99.9
C-H	C=CC=C[C]=CC#CC + hydrogen atom, [H]	99.9
C-H	C=CC=CC=[C]C#CC + hydrogen atom, [H]	101.8
C-H	[CH2]C#CC=CC=CC=C + hydrogen atom, [H]	85.1

## C=Cc1snnc1C

bond	radicals formed	bond dissociation enthalpy (kcal/mol)
C-C	vinyl radical, [CH]=C + Cc1[c]snn1	121.9
C-C	C=Cc1[c]nns1 + methyl radical, [CH3]	108.9
C-H	[CH]=Cc1snnc1C + hydrogen atom, [H]	111.8
C-H	C=[C]c1snnc1C + hydrogen atom, [H]	100.9
C-H	[CH2]c1nnsc1C=C + hydrogen atom, [H]	89.9

## CN(C)c1conn1

bond	radicals formed	bond dissociation enthalpy (kcal/mol)
C-N	methyl radical, [CH3] + C[N]c1conn1	69.7
C-N	C[N]C + [c]1conn1	104.6
C-H	[CH2]N(C)c1conn1 + hydrogen atom, [H]	92.6

## CCCCOS(=O)(=O)O

bond	radicals formed	bond dissociation enthalpy (kcal/mol)
C-C	methyl radical, [CH3] + [CH2]CCOS(=O)(=O)O	90.0
C-C	ethyl radical, [CH2]C + [CH2]COS(=O)(=O)O	90.3
C-C	[CH2]CC + [CH2]OS(=O)(=O)O	92.6
C-O	[CH2]CCC + [O]S(=O)(=O)O	91.4
O-S	CCCC[O] + O=[S](=O)O	85.3
O-S	CCCCO[S](=O)=O + hydroxyl radical, [OH]	93.3
C-H	[CH2]CCCOS(=O)(=O)O + hydrogen atom, [H]	101.9
C-H	C[CH]CCOS(=O)(=O)O + hydrogen atom, [H]	99.3
C-H	CC[CH]COS(=O)(=O)O + hydrogen atom, [H]	99.8
C-H	CCC[CH]OS(=O)(=O)O + hydrogen atom, [H]	99.9
O-H	CCCCOS([O])(=O)=O + hydrogen atom, [H]	108.7